Enthalpies of isomers, calculated (gas phase, 298.15 K):

C6H11NO4 (±2 kJ/mol):

isomer: relative enthalpy (kJ/mol)
- CC(=O)[C@H](O)[C@H](O)CC(N)=O: 0
- CC(=O)N[C@H](O)C(=O)CCO: 30
- CN(C)[C@H](O)C(=O)CC(=O)O: 63
- COCCC(=O)[C@H](O)C(N)=O: 67
- COC(=O)CC(=O)[C@H](O)CN: 68
- CO[C@H](O)C(=O)CNC(C)=O: 74
- COC(=O)[C@H](O)C(=O)CCN: 83
- CN(C)CC(=O)[C@H](O)C(=O)O: 84
- NC(=O)[C@H](O)[C@H](O)C[C@H]1CO1: 114
- CC(C)CC(=O)[C@H](O)[N+](=O)[O-]: 322
- C=CCC[C@H](O)[C@H](O)[N+](=O)[O-]: 378
- C=CC[C@H](O)[C@@H](O)C[N+](=O)[O-]: 383

C12H26OS2Si (±1.1 kJ/mol):

- C[C@](S)([C@@H]1CCCCOC1)[C@@H](S)[Si](C)(C)C: 0
- C[C@](S)([C@@H]1CCCCOC1)[C@H](S)[Si](C)(C)C: 1
- C[C@](S)([C@H]1CCCCOC1)[C@@H](S)[Si](C)(C)C: 3
- C[C@](S)([C@H]1CCCCOC1)[C@H](S)[Si](C)(C)C: 6

C6H8N2O3 (±2 kJ/mol):

- CC(=O)/C=N/C(=O)CC(N)=O: 0
- C#CCCNC(=O)C[N+](=O)[O-]: 394
- CC(=O)NCC#CC[N+](=O)[O-]: 401

C10H14O3 (±1 kJ/mol):

- C=C[C@H](O/C=C/C(=O)OC)C1CC1: 0
- C=C[C@H](O/C=C\C(=O)OC)C1CC1: 10

C12H15NO2 (±1 kJ/mol):

- O=C1N[C@H](CCO)[C@H]1Cc1ccccc1: 0
- O=C1N[C@H](CCO)[C@@H]1Cc1ccccc1: 9

C6H8N2O3 (±2 kJ/mol):

- CC(=O)N[C@H]1C(=O)N[C@H]1C=O: 0
- C#CCNC(=O)NCC(=O)O: 49
- COc1c(CO)cnnc1O: 137

C15H25Cl2N3O3S (±1.4 kJ/mol):

- CC(=O)[C@]12NCCSC[C@]1(NCCCO)C[C@H]1OCN[C@@]1(Cl)[C@@H]2Cl: 0
- CC(=O)[C@]12NCCSC[C@]1(NCCCO)C[C@@H]1OCN[C@@]1(Cl)[C@@H]2Cl: 16
- CC(=O)[C@]12NCCSC[C@]1(NCCCO)C[C@@H]1OCN[C@]1(Cl)[C@H]2Cl: 21
- CC(=O)[C@]12NCCSC[C@]1(NCCCO)C[C@H]1OCN[C@]1(Cl)[C@@H]2Cl: 45

C3H8N2O6S2 (±2 kJ/mol):

- CS(=O)(=O)CS(=O)(=O)NC[N+](=O)[O-]: 0
- CS(=O)(=O)CNS(=O)(=O)C[N+](=O)[O-]: 30